Conformers of C=C(C(C)C)[C@]1(F)C[C@H](NN)C[C@]1(SC)S(=O)(=O)c1ncccn1 (calculated, gas phase, atoms numbered as in the SMILES, hydrogens last, ±0.4 kJ/mol)

| conformer | shape | relative energy (kJ/mol) |
| --- | --- | --- |
| 1 | C1-C2-C3-C4 -40°; C1-C2-C6-F7 -20°; C8-C9-N10-N11 58°; C9-N10-N11-H38 -35°; C12-C13-S14-C15 -171° | 0.0 |
| 2 | C1-C2-C3-C4 -34°; C1-C2-C6-F7 -26°; C8-C9-N10-N11 58°; C9-N10-N11-H38 -35°; C12-C13-S14-C15 30°; hydrogen bond N10-H···O18 2.29 Å | 11.2 |
| 3 | C1-C2-C3-C4 -50°; C1-C2-C6-F7 -23°; C8-C9-N10-N11 62°; C9-N10-N11-H38 154°; C12-C13-S14-C15 -178° | 13.8 |
| 4 | C1-C2-C3-C4 -29°; C1-C2-C6-F7 -157°; C8-C9-N10-N11 64°; C9-N10-N11-H38 -33°; C12-C13-S14-C15 177° | 18.2 |
| 5 | C1-C2-C3-C4 -49°; C1-C2-C6-F7 -22°; C8-C9-N10-N11 -176°; C9-N10-N11-H38 -71°; C12-C13-S14-C15 -178° | 25.5 |